## Computed geometry (gas phase, Å, at the energy minimum)

18
C5H9ClO2S
S -0.7971 -0.6018 -1.9553
C -0.3918 0.5128 -0.6630
H -0.0005 2.0602 1.4225
H 1.3667 -0.3163 -2.8409
H -1.1527 -0.7481 0.7970
H 0.0676 1.4416 -0.9746
O -1.3838 0.1588 -3.0191
C 0.5441 0.4688 2.7573
H 0.6849 1.1049 3.6252
Cl 2.1598 0.2171 2.0390
C 0.7830 -1.1681 -2.5031
C -0.4069 1.1074 1.7593
O -1.4956 -1.7192 -1.3902
H -1.3421 1.3100 2.2885
H 1.2746 -1.6895 -1.6871
H 0.5868 -1.8437 -3.3329
C -0.6867 0.2117 0.5980
H 0.1897 -0.5066 3.0794

Structure: CS(=O)(=O)/C=C/CCCl

18
C5H9ClO2S
C 0.8885 -0.8218 0.8364
Cl -2.6130 0.6100 0.0338
O 1.7164 0.1735 -1.4473
O 2.4610 -2.0892 -0.7428
C -0.0923 1.5213 0.5678
S 1.4420 -1.0848 -0.8154
H 0.3349 -1.9788 -2.6370
H -0.7862 -1.0705 -1.5726
C 0.2877 0.2748 1.3010
H -0.2324 -2.7140 -1.1101
H 0.1475 1.4548 -0.4884
H -1.8279 1.9059 1.8177
H 1.1015 -1.6651 1.4788
H -1.8127 2.7962 0.2853
C 0.0308 -1.7862 -1.6102
H 0.4863 2.3533 0.9811
C -1.5582 1.8573 0.7659
H 0.0261 0.2632 2.3559

Structure: CS(=O)(=O)/C=C\CCCl

20
C5H11NO2S
O 3.5521 -0.0399 -0.4199
C -0.0600 -0.5673 -0.8387
H -1.1137 0.9098 -1.9597
C -2.5069 -0.1176 -0.6902
H -3.1963 0.8958 0.9473
H -1.6102 0.5570 1.0167
N -2.3522 0.8481 0.3934
C 0.9865 0.2027 -0.5471
H -0.0374 -1.5992 -0.5016
H 1.4665 0.0659 2.3885
H -2.6843 -1.1429 -0.3443
C 2.3645 0.3478 1.8469
H 1.0791 1.2384 -0.8472
S 2.3779 -0.4699 0.2806
H 2.4165 1.4215 1.6889
H -3.3702 0.1785 -1.2846
H -1.4372 -0.7646 -2.4318
C -1.2684 -0.1002 -1.5819
H 3.2528 0.0009 2.3705
O 2.1411 -1.8649 0.5142

Structure: CS(=O)(=O)/C=C/CCN

15
C4H7FO2S
C 1.7144 1.2615 0.4609
H -1.8382 -2.1491 -0.0960
H 0.3754 1.4140 2.1632
H 2.1190 0.3592 0.0122
H -1.5864 0.3383 1.2859
O -2.1045 0.2768 -1.4612
H -0.0573 -2.3037 -0.2762
H -1.1182 -2.3505 -1.7149
C -0.9761 -1.9327 -0.7207
C -0.6896 0.4248 0.6881
F 2.6139 1.7193 1.4137
O 0.3683 0.0844 -1.6506
S -0.8519 -0.1866 -0.9458
C 0.4078 1.0225 1.1529
H 1.6232 2.0219 -0.3114

Structure: CS(=O)(=O)/C=C\CF

16
C4H8O2S2
H -2.4492 -1.1101 0.8799
H -3.4072 -0.6235 -0.5431
S 2.3242 2.1790 1.3256
H 2.5456 -0.2249 1.1535
C 1.1064 0.3676 -0.3233
H 0.8728 1.0734 -1.1116
H -2.4130 0.5941 0.3094
O -1.1482 0.1450 -2.1182
H 3.2123 0.6615 -0.2195
O -1.2669 -2.2360 -1.4019
H 0.4154 -1.3912 0.6726
S -1.1675 -0.8432 -1.0810
C 0.2611 -0.6336 -0.0850
C 2.3582 0.5844 0.4525
C -2.4920 -0.4491 0.0184
H 1.2481 1.9066 2.0717

Structure: CS(=O)(=O)/C=C/CS

21
C5H10O4S2
O -0.6920 2.1637 1.8071
S -0.7762 0.8477 2.3705
C 0.8821 0.2565 0.3515
C -2.4070 0.2332 2.0969
C 1.7303 -0.5893 -0.5343
O -0.3698 -1.7109 -1.6154
H -0.0341 0.1430 -3.7463
S 0.8624 -1.1003 -2.0181
H -2.6478 0.3213 1.0416
H 1.4115 0.9374 -3.0680
H 0.7845 1.3118 0.1256
H -3.0649 0.8568 2.6984
H 0.2451 -1.2618 1.7094
H 2.0001 -1.5381 -0.0709
C 0.4858 0.4200 -2.8323
C 0.2107 -0.2279 1.3922
O 1.8016 -1.8227 -2.8217
H 2.6366 -0.0828 -0.8622
O -0.4396 0.6223 3.7439
H -0.1620 1.0194 -2.1987
H -2.4571 -0.7994 2.4307

Structure: CS(=O)(=O)/C=C/CS(C)(=O)=O